# Conformers (calculated, isolated molecules, atoms numbered as in the SMILES, hydrogens last, ±0.004 eV)

## CC(=O)O[C@H]1O[C@H]1OC(F)(F)F

| conformer | shape | relative energy (eV) |
| --- | --- | --- |
| 1 | C1-C2-O4-C5 -178°; C2-O4-C5-O6 99°; O6-C7-O8-C9 -96°; C7-O8-C9-F10 178° | 0.000 |
| 2 | C1-C2-O4-C5 179°; C2-O4-C5-O6 -157°; O6-C7-O8-C9 -92°; C7-O8-C9-F10 180° | 0.020 |
| 3 | C1-C2-O4-C5 -178°; C2-O4-C5-O6 97°; O6-C7-O8-C9 170°; C7-O8-C9-F10 62° | 0.041 |

## CC(=O)O[C@H]1O[C@@H]1OC(F)(F)F

| conformer | shape | relative energy (eV) |
| --- | --- | --- |
| 1 | C1-C2-O4-C5 -179°; C2-O4-C5-O6 98°; O6-C7-O8-C9 94°; C7-O8-C9-F10 -57° | 0.000 |
| 2 | C1-C2-O4-C5 -178°; C2-O4-C5-O6 98°; O6-C7-O8-C9 -162°; C7-O8-C9-F10 -59° | 0.050 |
| 3 | C1-C2-O4-C5 -177°; C2-O4-C5-O6 -171°; O6-C7-O8-C9 95°; C7-O8-C9-F10 64° | 0.053 |
| 4 | C1-C2-O4-C5 -178°; C2-O4-C5-O6 179°; O6-C7-O8-C9 172°; C7-O8-C9-F10 58° | 0.107 |
| 5 | C1-C2-O4-C5 -176°; C2-O4-C5-O6 -163°; O6-C7-O8-C9 -150°; C7-O8-C9-F10 69° | 0.114 |

## CC(=O)O[C@H]1O[C@@H]1Oc1ccccc1

| conformer | shape | relative energy (eV) |
| --- | --- | --- |
| 1 | C1-C2-O4-C5 -179°; C2-O4-C5-O6 96°; O6-C7-O8-C9 86°; C7-O8-C9-C10 159° | 0.000 |
| 2 | C1-C2-O4-C5 -178°; C2-O4-C5-O6 -170°; O6-C7-O8-C9 88°; C7-O8-C9-C10 160° | 0.050 |
| 3 | C1-C2-O4-C5 -178°; C2-O4-C5-O6 97°; O6-C7-O8-C9 -160°; C7-O8-C9-C10 9° | 0.087 |
| 4 | C1-C2-O4-C5 -177°; C2-O4-C5-O6 -160°; O6-C7-O8-C9 -175°; C7-O8-C9-C10 29° | 0.088 |

## CC(=O)O[C@H]1O[C@H]1S(C)(=O)=O

| conformer | shape | relative energy (eV) |
| --- | --- | --- |
| 1 | C1-C2-O4-C5 170°; C2-O4-C5-O6 -165°; O6-C7-S8-C9 0° | 0.000 |
| 2 | C1-C2-O4-C5 173°; C2-O4-C5-O6 -139°; O6-C7-S8-C9 171° | 0.015 |

## CC(=O)O[C@H]1O[C@@H]1c1ccc(Cl)cc1

| conformer | shape | relative energy (eV) |
| --- | --- | --- |
| 1 | C1-C2-O4-C5 -178°; C2-O4-C5-O6 94°; O6-C7-C8-C9 161° | 0.000 |
| 2 | C1-C2-O4-C5 -177°; C2-O4-C5-O6 -160°; O6-C7-C8-C9 165° | 0.037 |
| 3 | C1-C2-O4-C5 174°; C2-O4-C5-O6 -58°; O6-C7-C8-C9 -18° | 0.130 |
| 4 | C1-C2-O4-C5 -1°; C2-O4-C5-O6 77°; O6-C7-C8-C9 164° | 0.207 |

## CC(=O)O[C@H]1O[C@H]1c1ccc(F)cc1

| conformer | shape | relative energy (eV) |
| --- | --- | --- |
| 1 | C1-C2-O4-C5 175°; C2-O4-C5-O6 -150°; O6-C7-C8-C9 10° | 0.000 |
| 2 | C1-C2-O4-C5 180°; C2-O4-C5-O6 95°; O6-C7-C8-C9 -168° | 0.022 |
| 3 | C1-C2-O4-C5 -178°; C2-O4-C5-O6 96°; O6-C7-C8-C9 -166° | 0.023 |
| 4 | C1-C2-O4-C5 2°; C2-O4-C5-O6 74°; O6-C7-C8-C9 19° | 0.230 |
| 5 | C1-C2-O4-C5 -2°; C2-O4-C5-O6 -150°; O6-C7-C8-C9 22° | 0.266 |